# Geometry and vibrations (computed, gas phase, Å, at the energy minimum)

## C#C[C@H]1CCC[C@@H](S(C)(=O)=O)C1, C9H14O2S

Vibrational wavenumbers, cm⁻¹: 43, 86, 109, 118, 176, 203, 233, 246, 266, 305, 321, 359, 382, 440, 482, 506, 516, 541, 552, 652, 653, 762, 782, 808, 866, 888, 911, 952, 960, 972, 979, 1045, 1065, 1093, 1117, 1138, 1160, 1177, 1208, 1258, 1282, 1301, 1316, 1334, 1350, 1352, 1365, 1374, 1386, 1388, 1403, 1461, 1467, 1491, 1495, 1497, 1513, 2173, 3012, 3025, 3038, 3041, 3049, 3053, 3063, 3089, 3097, 3105, 3113, 3166, 3180, 3462
Zero-point energy: 573 kJ/mol
Entropy at 298.15 K (vibrations below 60 cm^-1 counted as 60): 456.2 J/(mol K)
Rotational constants (GHz): 1.465, 0.516, 0.425

26
C#C[C@H]1CCC[C@@H](S(C)(=O)=O)C1
H -0.7964 -0.2478 -1.5259
H -1.7290 1.7174 2.1654
H 1.8232 -0.2095 -2.9852
H 0.9563 -0.9154 1.7517
H 0.6458 2.1195 1.5777
H 2.3117 -1.9208 -3.0709
H -1.4572 -0.0182 2.1675
H -1.1431 1.8231 -0.2301
O 3.2859 -0.9330 -0.6729
O 1.4279 -2.5633 -0.4174
H -0.8744 -1.2093 -0.0530
C 0.8976 -0.0057 -0.1872
H 0.5915 -1.5134 -2.8432
C 0.3496 1.1417 1.9685
H -5.0468 0.2570 -0.4381
C 1.1944 0.0556 1.3113
C 1.6126 -1.2145 -2.6293
S 1.9144 -1.2977 -0.8890
C -0.5845 -0.2375 -0.4567
H 2.2563 0.2371 1.4683
C -1.1357 0.9226 1.7140
H 0.5466 1.1574 3.0404
C -1.4247 0.8607 0.2109
C -2.8464 0.6431 -0.0515
C -4.0163 0.4359 -0.2568
H 1.2408 0.9151 -0.6685

## C#C[C@H]1CCC[C@H]([N+](=O)[O-])C1, C8H11NO2

Vibrational wavenumbers, cm⁻¹: 20, 79, 111, 165, 207, 245, 289, 313, 354, 396, 473, 532, 557, 646, 655, 657, 728, 755, 798, 838, 879, 901, 934, 945, 988, 1031, 1056, 1080, 1117, 1152, 1168, 1223, 1254, 1293, 1304, 1336, 1346, 1355, 1378, 1388, 1393, 1403, 1418, 1489, 1494, 1499, 1512, 1609, 2169, 3036, 3045, 3049, 3054, 3063, 3094, 3098, 3103, 3110, 3128, 3460
Zero-point energy: 480 kJ/mol
Entropy at 298.15 K (vibrations below 60 cm^-1 counted as 60): 415.3 J/(mol K)
Rotational constants (GHz): 1.832, 0.787, 0.683

22
C#C[C@H]1CCC[C@H]([N+](=O)[O-])C1
H 1.4953 -1.1809 -1.3997
H 0.3018 -0.7293 -2.6136
C -1.8294 -0.6305 -0.9791
C 1.1622 1.0316 0.2430
H -0.5863 -2.2916 -0.8768
H -0.9567 -1.4327 1.4370
C -0.5215 -1.2207 -0.6776
C -2.8944 -0.1178 -1.2176
C 0.0580 0.4392 1.1054
H -3.8377 0.3197 -1.4320
N 0.4285 0.5944 2.5521
H -0.8663 1.0016 0.9993
H 2.0957 0.5160 0.4754
H 1.6191 1.2504 -1.8478
C 0.5754 -0.6147 -1.5654
H -0.0848 1.4274 -1.4692
H 1.2931 2.0867 0.4848
H 0.7556 -1.5780 1.0214
O 1.4197 -0.0031 2.9447
C 0.8131 0.8528 -1.2318
O -0.2766 1.3134 3.2434
C -0.1640 -1.0340 0.8043

## C#C[C@H]1CCC[C@@H](c2ccccc2)C1, C14H16

Vibrational wavenumbers, cm⁻¹: 33, 66, 93, 117, 142, 233, 246, 270, 291, 337, 386, 411, 452, 482, 515, 521, 561, 626, 628, 644, 645, 712, 771, 791, 824, 858, 871, 886, 912, 927, 954, 963, 987, 1004, 1018, 1040, 1052, 1062, 1089, 1096, 1117, 1138, 1158, 1173, 1200, 1216, 1232, 1267, 1287, 1301, 1312, 1330, 1343, 1353, 1362, 1374, 1383, 1394, 1406, 1486, 1487, 1490, 1494, 1506, 1533, 1631, 1653, 2169, 3004, 3012, 3019, 3026, 3033, 3037, 3077, 3081, 3088, 3092, 3168, 3172, 3185, 3194, 3207, 3463
Zero-point energy: 683 kJ/mol
Entropy at 298.15 K (vibrations below 60 cm^-1 counted as 60): 458.5 J/(mol K)
Rotational constants (GHz): 1.431, 0.361, 0.327

30
C#C[C@H]1CCC[C@@H](c2ccccc2)C1
C -0.5410 -1.4043 -0.2924
H 0.6761 3.8559 -0.1425
H -1.5815 0.4291 -0.1483
H 1.5768 -4.0513 -0.5411
H 1.2521 0.2963 0.9620
C 0.0027 2.2517 -1.4332
C 0.7390 2.7693 -0.2042
H -2.6953 -4.0346 -0.2723
C -0.5609 -4.2082 -0.4142
H -2.6727 -1.5710 -0.1656
H -0.2235 0.1909 1.9076
C 0.2078 0.6183 1.0015
H -0.5099 0.3690 -2.3725
H 2.0419 3.3650 4.0643
H -0.8783 2.4578 1.1666
C -1.7396 -2.1142 -0.2478
C 0.0413 0.7295 -1.5025
C -1.7538 -3.5045 -0.3081
C 0.1690 2.1493 1.0770
C 0.6518 -2.1240 -0.3987
C -0.5385 0.1027 -0.2314
H 0.4383 2.6814 -2.3360
H 1.5967 -1.5976 -0.4342
H 1.7997 2.5125 -0.2702
H -0.5673 -5.2879 -0.4611
C 0.8843 2.6320 2.2578
H 1.0768 0.3970 -1.6226
C 1.5040 3.0184 3.2176
H -1.0394 2.5836 -1.3962
C 0.6433 -3.5121 -0.4592